# Bond strengths of C#CC(C)CCC(C)=O (computed, gas phase, 298.15 K, ±0.5 kcal/mol)

bond,radicals formed,bond dissociation enthalpy (kcal/mol)
C-H,[C]#CC(C)CCC(C)=O + [H],132.8
C-C,[C]#C + C[CH]CCC(C)=O,125.0
C-H,C#CC([CH2])CCC(C)=O + [H],103.5
C-H,C#CC(C)[CH]CC(C)=O + [H],100.9
C-H,C#CC(C)CCC([CH2])=O + [H],96.5
C-H,C#CC(C)C[CH]C(C)=O + [H],92.6
C-H,C#C[C](C)CCC(C)=O + [H],87.0
C-C,C#CC([CH2])C + [CH2]C(C)=O,86.4
C-C,C#CC(C)CC[C]=O + [CH3],85.0
C-C,C#CC(C)C[CH2] + C[C]=O,84.8
C-C,C#C[CH]CCC(C)=O + [CH3],79.1
C-C,C#C[CH]C + [CH2]CC(C)=O,78.7